## Electron affinities of radicals (calculated, isolated molecules, 298.15 K, ±0.02 eV)

| radical | anion | electron affinity (eV) |
| --- | --- | --- |
| CC(C)c1c[nH]c([S])n1 | CC(C)c1c[nH]c([S-])n1 | 2.355 |
| CC(C)C1=C[N]C(S)=N1 | CC(C)c1c[n-]c(S)n1 | 2.474 |
| CC(C)C1=NC(Br)=C[N]1 | CC(C)c1nc(Br)c[n-]1 | 2.828 |
| CC(C)C1=NC(C#N)=C[N]1 | CC(C)c1nc(C#N)c[n-]1 | 3.419 |